Conformers (calculated, gas phase, atoms numbered as in the SMILES, hydrogens last, machine-learned potential, ±0.1 kcal/mol)

**N[C@H]1[C@@H](C(F)(F)F)SC[C@@]2(B(O)O)CCC[C@H]12**

{"conformer": "1", "shape": "H18-N1-C2-C3 -75°; C2-C3-C4-F5 -49°; C9-C10-B11-O12 144°; C10-B11-O12-H24 -180°; C10-B11-O13-H25 -1°; N1 on C2 equatorial; C4 on C3 axial; B11 on C10 axial; C14 on C10 equatorial; C16 on C17 equatorial", "delta_e_kcal_per_mol": 0.00}
{"conformer": "2", "shape": "H18-N1-C2-C3 51°; C2-C3-C4-F5 -175°; C9-C10-B11-O12 144°; C10-B11-O12-H24 -180°; C10-B11-O13-H25 -1°; N1 on C2 equatorial; C4 on C3 axial; B11 on C10 axial; C14 on C10 equatorial; C16 on C17 equatorial", "delta_e_kcal_per_mol": 0.51}
{"conformer": "3", "shape": "H18-N1-C2-C3 -65°; C2-C3-C4-F5 -59°; C9-C10-B11-O12 -131°; C10-B11-O12-H24 -177°; C10-B11-O13-H25 -2°; N1 on C2 equatorial; C4 on C3 axial; B11 on C10 axial; C14 on C10 equatorial; C16 on C17 equatorial", "delta_e_kcal_per_mol": 2.73}
{"conformer": "4", "shape": "H18-N1-C2-C3 172°; C2-C3-C4-F5 -66°; C9-C10-B11-O12 -135°; C10-B11-O12-H24 -177°; C10-B11-O13-H25 -4°; N1 on C2 equatorial; C4 on C3 axial; B11 on C10 axial; C14 on C10 equatorial; C16 on C17 equatorial", "delta_e_kcal_per_mol": 3.49}
{"conformer": "5", "shape": "H18-N1-C2-C3 -75°; C2-C3-C4-F5 69°; C9-C10-B11-O12 -137°; C10-B11-O12-H24 -178°; C10-B11-O13-H25 180°; N1 on C2 equatorial; C4 on C3 axial; B11 on C10 axial; C14 on C10 equatorial; C16 on C17 equatorial", "delta_e_kcal_per_mol": 3.87}

**N[C@H]1[C@H](OC(=O)c2ccoc2)[C@H](C=O)C[C@H]1C(F)F**

{"conformer": "1", "shape": "H20-N1-C2-C3 58°; C2-C3-O4-C5 158°; C3-O4-C5-O6 -1°; O4-C5-C7-C8 178°; C3-C12-C13-O14 -106°", "delta_e_kcal_per_mol": 0.00}
{"conformer": "2", "shape": "H20-N1-C2-C3 57°; C2-C3-O4-C5 73°; C3-O4-C5-O6 1°; O4-C5-C7-C8 -178°; C3-C12-C13-O14 -112°", "delta_e_kcal_per_mol": 0.09}
{"conformer": "3", "shape": "H20-N1-C2-C3 175°; C2-C3-O4-C5 158°; C3-O4-C5-O6 0°; O4-C5-C7-C8 -2°; C3-C12-C13-O14 -108°", "delta_e_kcal_per_mol": 0.17}
{"conformer": "4", "shape": "H20-N1-C2-C3 81°; C2-C3-O4-C5 97°; C3-O4-C5-O6 0°; O4-C5-C7-C8 -179°; C3-C12-C13-O14 -100°", "delta_e_kcal_per_mol": 0.27}

**N[C@H]1[C@H](OC(=O)c2ccoc2)[C@@H](C=O)C[C@@H]1C(F)F**

{"conformer": "1", "shape": "H20-N1-C2-C3 65°; C2-C3-O4-C5 72°; C3-O4-C5-O6 0°; O4-C5-C7-C8 2°; C3-C12-C13-O14 13°", "delta_e_kcal_per_mol": 0.00}
{"conformer": "2", "shape": "H20-N1-C2-C3 -51°; C2-C3-O4-C5 167°; C3-O4-C5-O6 2°; O4-C5-C7-C8 -1°; C3-C12-C13-O14 113°", "delta_e_kcal_per_mol": 1.18}
{"conformer": "3", "shape": "H20-N1-C2-C3 66°; C2-C3-O4-C5 162°; C3-O4-C5-O6 0°; O4-C5-C7-C8 0°; C3-C12-C13-O14 -129°", "delta_e_kcal_per_mol": 1.47}
{"conformer": "4", "shape": "H20-N1-C2-C3 66°; C2-C3-O4-C5 169°; C3-O4-C5-O6 2°; O4-C5-C7-C8 179°; C3-C12-C13-O14 120°", "delta_e_kcal_per_mol": 1.52}

**N[C@H]1[C@H]([C@@H](O)c2nnon2)CCN1/C=N/O**

{"conformer": "1", "shape": "H17-N1-C2-C3 -67°; C2-C3-C4-O5 61°; C3-C4-O5-H22 -29°; C3-C4-C6-N7 -54°; C12-N13-C14-N15 -158°; hydrogen bond O5-H···N1 1.98 Å", "delta_e_kcal_per_mol": 0.00}
{"conformer": "2", "shape": "H17-N1-C2-C3 -70°; C2-C3-C4-O5 63°; C3-C4-O5-H22 -30°; C3-C4-C6-N7 -54°; C12-N13-C14-N15 13°; hydrogen bond O5-H···N1 2.00 Å", "delta_e_kcal_per_mol": 1.92}
{"conformer": "3", "shape": "H17-N1-C2-C3 177°; C2-C3-C4-O5 -62°; C3-C4-O5-H22 125°; C3-C4-C6-N7 59°; C12-N13-C14-N15 -161°; hydrogen bond O5-H···N10 2.18 Å", "delta_e_kcal_per_mol": 3.10}
{"conformer": "4", "shape": "H17-N1-C2-C3 170°; C2-C3-C4-O5 63°; C3-C4-O5-H22 -32°; C3-C4-C6-N7 87°; C12-N13-C14-N15 14°; hydrogen bond O5-H···N1 1.99 Å", "delta_e_kcal_per_mol": 3.15}
{"conformer": "5", "shape": "H17-N1-C2-C3 175°; C2-C3-C4-O5 169°; C3-C4-O5-H22 74°; C3-C4-C6-N7 -84°; C12-N13-C14-N15 -160°", "delta_e_kcal_per_mol": 4.31}

**N[C@H]1[C@H]([C@@H](O)c2nnon2)CCN1/C=N\O**

{"conformer": "1", "shape": "H17-N1-C2-C3 177°; C2-C3-C4-O5 60°; C3-C4-O5-H22 -24°; C3-C4-C6-N7 -55°; C12-N13-C14-N15 -166°; hydrogen bond N1-H···O16 2.12 Å; hydrogen bond O5-H···N1 2.00 Å", "delta_e_kcal_per_mol": 0.00}
{"conformer": "2", "shape": "H17-N1-C2-C3 176°; C2-C3-C4-O5 61°; C3-C4-O5-H22 -26°; C3-C4-C6-N7 94°; C12-N13-C14-N15 -166°; hydrogen bond N1-H···O16 2.13 Å; hydrogen bond O5-H···N1 2.00 Å", "delta_e_kcal_per_mol": 1.12}
{"conformer": "3", "shape": "H17-N1-C2-C3 172°; C2-C3-C4-O5 62°; C3-C4-O5-H22 -30°; C3-C4-C6-N7 107°; C12-N13-C14-N15 40°; hydrogen bond O5-H···N1 1.99 Å", "delta_e_kcal_per_mol": 2.69}
{"conformer": "4", "shape": "H17-N1-C2-C3 -63°; C2-C3-C4-O5 175°; C3-C4-O5-H22 -169°; C3-C4-C6-N7 -68°; C12-N13-C14-N15 -175°; hydrogen bond N1-H···O16 2.21 Å", "delta_e_kcal_per_mol": 4.19}
{"conformer": "5", "shape": "H17-N1-C2-C3 -61°; C2-C3-C4-O5 -58°; C3-C4-O5-H22 71°; C3-C4-C6-N7 -90°; C12-N13-C14-N15 179°; hydrogen bond N1-H···O16 2.25 Å", "delta_e_kcal_per_mol": 4.75}

**N[C@H]1[C@@H]([C@H](O)c2nnon2)CCN1/C=N/O**

{"conformer": "1", "shape": "H17-N1-C2-C3 -72°; C2-C3-C4-O5 -54°; C3-C4-O5-H22 66°; C3-C4-C6-N7 -164°; C12-N13-C14-N15 -158°; hydrogen bond O5-H···N1 2.03 Å", "delta_e_kcal_per_mol": 0.00}
{"conformer": "2", "shape": "H17-N1-C2-C3 -82°; C2-C3-C4-O5 62°; C3-C4-O5-H22 -59°; C3-C4-C6-N7 -58°; C12-N13-C14-N15 -175°; hydrogen bond O5-H···N1 1.95 Å", "delta_e_kcal_per_mol": 1.05}
{"conformer": "3", "shape": "H17-N1-C2-C3 173°; C2-C3-C4-O5 -51°; C3-C4-O5-H22 67°; C3-C4-C6-N7 58°; C12-N13-C14-N15 11°; hydrogen bond O5-H···N1 2.11 Å", "delta_e_kcal_per_mol": 1.47}
{"conformer": "4", "shape": "H17-N1-C2-C3 105°; C2-C3-C4-O5 65°; C3-C4-O5-H22 -42°; C3-C4-C6-N7 -99°; C12-N13-C14-N15 11°; hydrogen bond O5-H···N1 1.89 Å", "delta_e_kcal_per_mol": 1.61}
{"conformer": "5", "shape": "H17-N1-C2-C3 104°; C2-C3-C4-O5 66°; C3-C4-O5-H22 -43°; C3-C4-C6-N7 -82°; C12-N13-C14-N15 11°; hydrogen bond O5-H···N1 1.91 Å", "delta_e_kcal_per_mol": 1.64}